Conformers (calculated, gas phase, atoms numbered as in the SMILES, hydrogens last, from a machine-learned potential, ±0.4 kJ/mol):

**NN[C@H]1CCCSCC1**

conformer: shape, energy above the lowest (kJ/mol)
1: H10-N1-N2-C3 29°; N1-N2-C3-C4 77°, 0.00
2: H10-N1-N2-C3 -158°; N1-N2-C3-C4 73°, 1.03
3: H10-N1-N2-C3 -154°; N1-N2-C3-C4 -55°, 5.68
4: H10-N1-N2-C3 30°; N1-N2-C3-C4 -53°, 6.65
5: H10-N1-N2-C3 87°; N1-N2-C3-C4 165°, 7.72

**NN[C@H]1CCCc2ncnnc2C1**

1: H14-N1-N2-C3 86°; N1-N2-C3-C4 175°, 0.00
2: H14-N1-N2-C3 -155°; N1-N2-C3-C4 70°, 1.02
3: H14-N1-N2-C3 -29°; N1-N2-C3-C4 163°, 1.94
4: H14-N1-N2-C3 -154°; N1-N2-C3-C4 69°, 3.81
5: H14-N1-N2-C3 -86°; N1-N2-C3-C4 168°, 4.72

**NN[C@H]1CCN(C(=O)c2cnsn2)[C@H](C[C@H]2OCCCS2)O1**

1: H23-N1-N2-C3 30°; N1-N2-C3-C4 73°; C5-N6-C7-O8 170°; N6-C7-C9-C10 157°; N6-C14-C15-C16 73°; C15 on C16 equatorial, 0.00
2: H23-N1-N2-C3 -154°; N1-N2-C3-C4 66°; C5-N6-C7-O8 161°; N6-C7-C9-C10 159°; N6-C14-C15-C16 -174°; C15 on C16 equatorial, 0.51
3: H23-N1-N2-C3 80°; N1-N2-C3-C4 177°; C5-N6-C7-O8 167°; N6-C7-C9-C10 152°; N6-C14-C15-C16 -171°, 1.48
4: H23-N1-N2-C3 31°; N1-N2-C3-C4 69°; C5-N6-C7-O8 169°; N6-C7-C9-C10 160°; N6-C14-C15-C16 -67°; C15 on C16 equatorial, 3.75
5: H23-N1-N2-C3 -95°; N1-N2-C3-C4 -172°; C5-N6-C7-O8 -5°; N6-C7-C9-C10 -53°; N6-C14-C15-C16 67°; hydrogen bond N1-H···O22 2.25 Å, 14.36

**NN[C@H]1CCN(C(=O)c2cnsn2)[C@@H](C[C@H]2OCCCS2)O1**

1: H23-N1-N2-C3 91°; N1-N2-C3-C4 -67°; C5-N6-C7-O8 180°; N6-C7-C9-C10 154°; N6-C14-C15-C16 46°; C15 on C16 axial, 0.00
2: H23-N1-N2-C3 89°; N1-N2-C3-C4 -69°; C5-N6-C7-O8 -168°; N6-C7-C9-C10 143°; N6-C14-C15-C16 -71°; C15 on C16 equatorial, 0.66
3: H23-N1-N2-C3 -82°; N1-N2-C3-C4 -62°; C5-N6-C7-O8 -178°; N6-C7-C9-C10 153°; N6-C14-C15-C16 -73°; C15 on C16 axial, 3.89
4: H23-N1-N2-C3 -80°; N1-N2-C3-C4 -62°; C5-N6-C7-O8 10°; N6-C7-C9-C10 -154°; N6-C14-C15-C16 -71°; C15 on C16 axial, 4.38
5: H23-N1-N2-C3 85°; N1-N2-C3-C4 55°; C5-N6-C7-O8 178°; N6-C7-C9-C10 151°; N6-C14-C15-C16 -63°; C15 on C16 equatorial, 9.70

**NN[C@H]1CCN[C@H]1C(=O)c1cnc(Br)o1**

1: H16-N1-N2-C3 82°; N1-N2-C3-C4 155°; N6-C7-C8-O9 19°; C7-C8-C10-C11 -176°, 0.00
2: H16-N1-N2-C3 150°; N1-N2-C3-C4 65°; N6-C7-C8-O9 14°; C7-C8-C10-C11 7°; hydrogen bond N6-H···O9 2.23 Å, 2.90
3: H16-N1-N2-C3 83°; N1-N2-C3-C4 163°; N6-C7-C8-O9 -140°; C7-C8-C10-C11 -170°, 4.92
4: H16-N1-N2-C3 87°; N1-N2-C3-C4 -47°; N6-C7-C8-O9 14°; C7-C8-C10-C11 -166°; hydrogen bond N6-H···O9 2.12 Å, 5.30

**NN[C@H]1CCN[C@@H]1NCCl**

1: H11-N1-N2-C3 -157°; N1-N2-C3-C4 175°; N6-C7-N8-C9 170°; C7-N8-C9-Cl10 -63°, 0.00
2: H11-N1-N2-C3 -156°; N1-N2-C3-C4 71°; N6-C7-N8-C9 93°; C7-N8-C9-Cl10 -62°, 3.18
3: H11-N1-N2-C3 24°; N1-N2-C3-C4 178°; N6-C7-N8-C9 93°; C7-N8-C9-Cl10 -61°; hydrogen bond N1-H···N8 2.30 Å, 3.67
4: H11-N1-N2-C3 -77°; N1-N2-C3-C4 75°; N6-C7-N8-C9 93°; C7-N8-C9-Cl10 -62°, 12.49
5: H11-N1-N2-C3 33°; N1-N2-C3-C4 74°; N6-C7-N8-C9 61°; C7-N8-C9-Cl10 78°, 19.62